# Electron affinities of radicals, computed (isolated molecules, 298.15 K, machine-learned potential, ±2 kJ/mol)

radical	anion	electron affinity (kJ/mol)
CC[N]CC(C)C	CC[N-]CC(C)C	80.2
CC(C)CC(=O)OCC[NH]	CC(C)CC(=O)OCC[NH-]	101.3
CC(=O)COC(=O)NC[NH]	CC(=O)COC(=O)NC[NH-]	163.1
CC(C)[CH]C(=O)OCCN	CC(C)[CH-]C(=O)OCCN	177.5
[CH2]S(=O)c1ccnc(O)c1	[CH2-]S(=O)c1ccnc(O)c1	206.6
CS(=O)(=O)[C]1CCC=C1C#N	CS(=O)(=O)[C-]1CCC=C1C#N	209.2
CC(=O)[CH]OC(=O)NCN	CC(=O)[CH-]OC(=O)NCN	210.5
N#C[CH]CC(=O)OC(=O)CC1CCC1	N#C[CH-]CC(=O)OC(=O)CC1CCC1	213.1
[CH2]C(=O)COC(=O)NCN	[CH2-]C(=O)COC(=O)NCN	224.4
O=C[CH]N(C=O)CCCl	O=C[CH-]N(C=O)CCCl	227.7
NS(=O)(=O)[CH]c1ccc(Cl)cc1	NS(=O)(=O)[CH-]c1ccc(Cl)cc1	237.8
[CH2]C(=O)Nc1ncnc2c(C(O)CC(C)(C)C3CS3)cccc12	[CH2-]C(=O)Nc1ncnc2c(C(O)CC(C)(C)C3CS3)cccc12	238.8
[CH2]S(=O)(=O)C1CCC=C1C#N	[CH2-]S(=O)(=O)C1CCC=C1C#N	249.5
N#CCCC(=O)OC(=O)[CH]C1CCC1	N#CCCC(=O)OC(=O)[CH-]C1CCC1	263.5
CC(=O)Nc1ncnc2c(C([O])CC(C)(C)C3CS3)cccc12	CC(=O)Nc1ncnc2c(C([O-])CC(C)(C)C3CS3)cccc12	264.9
N#CC[CH]C(=O)OC(=O)CC1CCC1	N#CC[CH-]C(=O)OC(=O)CC1CCC1	271.8
C=CC[N]C(=O)NCO	C=CC[N-]C(=O)NCO	272.1
C=CCNC(=O)[N]CO	C=CCNC(=O)[N-]CO	272.2
C=CCNC(=O)NC[O]	C=CCNC(=O)NC[O-]	278.4
CC(=O)COC(=O)[N]CN	CC(=O)COC(=O)[N-]CN	298.4
CS(=O)c1ccnc([O])c1	CS(=O)c1ccnc([O-])c1	306.7
[NH]S(=O)(=O)Cc1ccc(Cl)cc1	[NH-]S(=O)(=O)Cc1ccc(Cl)cc1	339.6
CC(=O)[N]c1ncnc2c(C(O)CC(C)(C)C3CS3)cccc12	CC(=O)[N-]c1ncnc2c(C(O)CC(C)(C)C3CS3)cccc12	355.3